Electron affinities of radicals, calculated (isolated molecules, 298.15 K, machine-learned potential, ±0.6 kcal/mol):

radical                          anion                             electron affinity (kcal/mol)
[CH2]C(=O)Oc1cnccc1S             [CH2-]C(=O)Oc1cnccc1S             58.7
[CH2]C(=O)Oc1cnccc1[N+](=O)[O-]  [CH2-]C(=O)Oc1cnccc1[N+](=O)[O-]  61.1
[CH2]C(=O)Oc1cnccc1S(C)(=O)=O    [CH2-]C(=O)Oc1cnccc1S(C)(=O)=O    64.3
[CH2]S(=O)(=O)c1ccncc1OC(C)=O    [CH2-]S(=O)(=O)c1ccncc1OC(C)=O    65.1
CC(=O)Oc1cnccc1[S]               CC(=O)Oc1cnccc1[S-]               72.0